A distorted molecule: computed positions (Å) and forces (meV/Å, ±9); atoms in the order of the SMILES, hydrogens last

N#Cc1ccc(CC[C@H](Cl)C(N)=O)cc1

Energy above the relaxed shape: 1962 meV

Positions:
N1 1.649 -5.574 0.396
C2 1.417 -4.471 0.130
C3 1.130 -3.106 -0.201
C4 1.640 -2.074 0.588
C5 1.362 -0.754 0.264
C6 0.575 -0.444 -0.847
C7 0.247 0.984 -1.190
C8 -1.158 1.390 -0.728
C9 -1.333 1.375 0.789
Cl10 -3.072 1.584 1.175
C11 -0.693 2.476 1.419
N12 -1.016 3.624 1.725
O13 0.721 2.177 1.643
C14 0.070 -1.487 -1.627
C15 0.340 -2.810 -1.314
H16 2.250 -2.311 1.448
H17 1.742 0.049 0.879
H18 0.286 1.111 -2.273
H19 0.990 1.648 -0.753
H20 -1.891 0.701 -1.149
H21 -1.399 2.388 -1.098
H22 -1.046 0.411 1.202
H23 -0.446 4.306 2.190
H24 -2.013 3.734 1.713
H25 -0.536 -1.260 -2.495
H26 -0.047 -3.613 -1.924

Forces:
N1 5 -39 9
C2 -8 34 -14
C3 -5 -2 8
C4 -2 -40 -12
C5 13 37 -2
C6 -17 -28 10
C7 52 8 -8
C8 124 9 -233
C9 -1940 -796 -889
Cl10 -974 -283 -99
C11 13093 -5136 1228
N12 -4124 4314 792
O13 -6290 1024 -1143
C14 -8 7 4
C15 16 6 11
H16 0 2 -2
H17 -31 59 22
H18 -40 -11 -4
H19 -38 19 82
H20 -14 -8 62
H21 -10 -3 -6
H22 231 326 177
H23 441 -395 -86
H24 -462 907 111
H25 -2 3 -10
H26 -8 -13 -9